**Bond lengths and angles of CN(C)[C@@]1(/C=C(\c2ccncn2)S(N)(=O)=O)CCc2nsnc2C1, calculated (isolated molecules, atoms numbered as in the SMILES, hydrogens last)**

bond: length (Å)
C1-N2: 1.457
N2-C3: 1.459
N2-C4: 1.478
C4-C5: 1.522
C5=C6: 1.337
C6-C7: 1.481
C7:C8: 1.390
C8:C9: 1.386
C9:N10: 1.335
N10:C11: 1.331
C11:N12: 1.332
C6-S13: 1.785
S13-N14: 1.629
S13=O15: 1.427
S13=O16: 1.424
C4-C17: 1.550
C17-C18: 1.536
C18-C19: 1.497
C19:N20: 1.321
N20:S21: 1.630
S21:N22: 1.630
N22:C23: 1.321
C23-C24: 1.494
C24-C4: 1.539
N12:C7: 1.340
C23:C19: 1.423

angle: value (degrees)
C1-N2-C3: 108.9
C1-N2-C4: 114.6
C3-N2-C4: 113.4
N2-C4-C5: 108.5
N2-C4-C17: 113.9
N2-C4-C24: 109.8
C5-C4-C17: 106.7
C5-C4-C24: 111.2
C17-C4-C24: 106.7
C4-C5-C6: 130.0
C5-C6-C7: 129.3
C5-C6-S13: 116.8
C7-C6-S13: 113.9
C6-C7-C8: 121.4